House of single atoms of C, H, N and O, C6H6N2O, calculated

Start (Å):
C (-1.44, 0.09, -0.05); N (-0.08, -0.02, -0.08); N (1.07, 0.04, -0.12); O (2.14, 0.02, 0.04); C (2.53, 0.71, 0.08); C (2.56, 2.21, 0.00); H (2.57, 3.37, 0.03); C (1.77, 4.22, -0.05); H (0.96, 5.07, -0.06); H (0.08, 5.90, 0.06); H (-0.75, 5.21, 0.00); H (-1.54, 4.44, -0.00); H (-2.41, 3.52, -0.04); C (-2.61, 2.43, -0.02); C (-2.57, 1.18, -0.05)

Relaxed: C3H3O, C3HN2 and H2 (hydrogen)
Energy released: 49.2 eV, ±2%

Relaxed positions (Å):
C (-2.06, 0.84, 0.13); N (-1.31, 1.30, -0.81); N (-0.62, 1.48, -1.71); O (1.43, 1.25, 0.88); C (2.06, 1.99, 0.24); C (2.78, 2.85, -0.48); H (3.82, 2.92, -0.18); C (2.28, 3.60, -1.57); H (1.26, 3.50, -1.89); H (2.94, 4.26, -2.10); H (-0.38, 3.69, 1.04); H (0.02, 4.12, 0.58); H (-3.89, 2.74, 2.65); C (-3.34, 2.21, 1.91); C (-2.70, 1.63, 1.05)

Heated to 2200 K, 1.5 ps at each temperature: C6H4N2O and H2